Computed acidities (isolated molecules, 298.15 K, from a machine-learned potential, ±0.02 eV):

C=CCOC(=O)Cc1ccncc1:

| ion formed | atom | deprotonation enthalpy (eV) |
| --- | --- | --- |
| C=CCOC(=O)[CH-]c1ccncc1 | C | 14.843 |

C#CC1CCN(C(=O)O)C(=O)C1:

| ion formed | atom | deprotonation enthalpy (eV) |
| --- | --- | --- |
| C#CC1CCN(C(=O)[O-])C(=O)C1 | O | 14.836 |
| C#CC1[CH-]C(=O)N(C(=O)O)CC1 | C | 14.853 |
| [C-]#CC1CCN(C(=O)O)C(=O)C1 | C | 15.831 |